## Conformers, calculated (isolated molecules, atoms numbered as in the SMILES, hydrogens last, machine-learned potential, ±0.004 eV)

### CN(/C=C/C#N)COC(F)(F)F

conformer,shape,ΔE (eV)
1,C1-N2-C3-C4 6°; C1-N2-C7-O8 63°; N2-C7-O8-C9 67°; C7-O8-C9-F10 45°,0.000
2,C1-N2-C3-C4 8°; C1-N2-C7-O8 71°; N2-C7-O8-C9 -169°; C7-O8-C9-F10 62°,0.009
3,C1-N2-C3-C4 -8°; C1-N2-C7-O8 -71°; N2-C7-O8-C9 160°; C7-O8-C9-F10 -64°,0.009
4,C1-N2-C3-C4 4°; C1-N2-C7-O8 84°; N2-C7-O8-C9 -104°; C7-O8-C9-F10 -59°,0.017

### CN(/C=C/C#N)CS

conformer,shape,ΔE (eV)
1,C1-N2-C3-C4 7°; C1-N2-C7-S8 66°; N2-C7-S8-H16 68°,0.000
2,C1-N2-C3-C4 160°; C1-N2-C7-S8 -74°; N2-C7-S8-H16 -66°,0.013
3,C1-N2-C3-C4 8°; C1-N2-C7-S8 70°; N2-C7-S8-H16 -77°,0.026
4,C1-N2-C3-C4 156°; C1-N2-C7-S8 -76°; N2-C7-S8-H16 81°,0.056
5,C1-N2-C3-C4 7°; C1-N2-C7-S8 71°; N2-C7-S8-H16 -163°,0.090

### CN(/C=C\C#N)CS

conformer,shape,ΔE (eV)
1,C1-N2-C3-C4 162°; C1-N2-C7-S8 -73°; N2-C7-S8-H16 -89°,0.000
2,C1-N2-C3-C4 8°; C1-N2-C7-S8 67°; N2-C7-S8-H16 68°,0.057
3,C1-N2-C3-C4 -10°; C1-N2-C7-S8 -73°; N2-C7-S8-H16 74°,0.067
4,C1-N2-C3-C4 -160°; C1-N2-C7-S8 77°; N2-C7-S8-H16 -79°,0.073
5,C1-N2-C3-C4 9°; C1-N2-C7-S8 72°; N2-C7-S8-H16 -162°,0.136

### CN(/C=C\C#N)Cc1ccc(F)cc1

conformer,shape,ΔE (eV)
1,C1-N2-C3-C4 171°; C1-N2-C7-C8 -69°; N2-C7-C8-C9 93°,0.000
2,C1-N2-C3-C4 2°; C1-N2-C7-C8 63°; N2-C7-C8-C9 -136°,0.000
3,C1-N2-C3-C4 -169°; C1-N2-C7-C8 66°; N2-C7-C8-C9 68°,0.004
4,C1-N2-C3-C4 -169°; C1-N2-C7-C8 68°; N2-C7-C8-C9 56°,0.007
5,C1-N2-C3-C4 -6°; C1-N2-C7-C8 64°; N2-C7-C8-C9 50°,0.013

### CN(/C=C/C(=O)O)CC(C)(C)C

conformer,shape,ΔE (eV)
1,C1-N2-C3-C4 -3°; C3-C4-C5-O6 1°; C4-C5-O7-H18 -180°; C1-N2-C8-C9 88°; N2-C8-C9-C10 62°,0.000
2,C1-N2-C3-C4 -3°; C3-C4-C5-O6 180°; C4-C5-O7-H18 180°; C1-N2-C8-C9 88°; N2-C8-C9-C10 62°,0.030
3,C1-N2-C3-C4 166°; C3-C4-C5-O6 -1°; C4-C5-O7-H18 -180°; C1-N2-C8-C9 101°; N2-C8-C9-C10 63°,0.056
4,C1-N2-C3-C4 166°; C3-C4-C5-O6 179°; C4-C5-O7-H18 180°; C1-N2-C8-C9 101°; N2-C8-C9-C10 -178°,0.088

### CN(/C=C\C(=O)O)CC(C)(C)C

conformer,shape,ΔE (eV)
1,C1-N2-C3-C4 -21°; C3-C4-C5-O6 -12°; C4-C5-O7-H18 175°; C1-N2-C8-C9 94°; N2-C8-C9-C10 -178°,0.000
2,C1-N2-C3-C4 -177°; C3-C4-C5-O6 6°; C4-C5-O7-H18 -179°; C1-N2-C8-C9 -83°; N2-C8-C9-C10 65°,0.115